## Reaction energies (computed, gas phase, 298.15 K, from a machine-learned potential, ±0.03 eV)

reaction                                                                                         type                                                   reaction enthalpy (eV)
CC(=O)CNCOC(C)=O + hydrogen ([H][H]) → CC(=O)OCNCC(C)O                                           hydrogenation of the C=O bond                          -0.749
CC(=O)CNCOC(C)=O + chlorine (ClCl) → CC(=O)CNC(Cl)OC(C)=O + hydrogen chloride (Cl)               chlorination of a saturated carbon                     -1.387
CC(=O)CNCOC(C)=O + hydrogen cyanide (C#N) → CC(=O)OCNCC(C)(O)C#N                                 addition of hydrogen cyanide to the carbonyl group     -0.503
CC(=O)CNCOC(C)=O + methane (C) → ethane (CC) + CC(=O)OCNCC=O                                     exchange of groups with methane                        0.375
CC(=O)CNCS + methylamine (CN) → CN=C(C)CNCS + water (O)                                          imine formation with methylamine                       -0.012
CC(=O)CNCS + chlorine (ClCl) → CC(=O)CNC(S)Cl + hydrogen chloride (Cl)                           chlorination of a saturated carbon                     -1.312
CC(=O)CNCS + methanol (CO) → COC(C)(O)CNCS                                                       addition of methanol to the carbonyl group             -0.365
CC(=O)CNCS + hydrogen cyanide (C#N) → CC(O)(C#N)CNCS                                             addition of hydrogen cyanide to the carbonyl group     -0.446
CC(=O)NCNCC(C)C + chlorine (ClCl) → CC(=O)NCNCC(C)CCl + hydrogen chloride (Cl)                   chlorination of a saturated carbon                     -1.222
CC(=O)NCNCC(C)C + methane (C) → ethane (CC) + CCCNCNC(C)=O                                       exchange of groups with methane                        0.229
CC(=O)NCNCC(C)C + chlorine (ClCl) → CC(=O)NCNCC(C)(C)Cl + hydrogen chloride (Cl)                 chlorination of a saturated carbon                     -1.467
CC(=O)NCNCC(C)C + water (O) → acetic acid (CC(=O)O) + CC(C)CNCN                                  hydrolysis of the C(=O)-N bond                         0.273
CC(=O)NCNCC(F)(F)F + chlorine (ClCl) → O=C(CCl)NCNCC(F)(F)F + hydrogen chloride (Cl)             chlorination of a saturated carbon                     -1.157
CC(=O)NCNCC(F)(F)F + methane (C) → CC(F)(F)F + CNCNC(C)=O                                        exchange of groups with methane                        0.123
CC(=O)NCNCC(F)(F)F + chlorine (ClCl) → CC(=O)NC(Cl)NCC(F)(F)F + hydrogen chloride (Cl)           chlorination of a saturated carbon                     -1.371
CC(=O)NCNCC(F)(F)F + water (O) → acetic acid (CC(=O)O) + NCNCC(F)(F)F                            hydrolysis of the C(=O)-N bond                         0.271
CC(=O)NCNCC=O + water (O) → CC(=O)NCNCC(O)O                                                      hydration of the carbonyl group                        -0.412
CC(=O)NCNCC=O + hydrogen peroxide (OO) → CC(=O)NCNCC(=O)O + water (O)                            oxidation of the C(=O)-H group with hydrogen peroxide  -3.807
CC(=O)NCNCC=O + hydrogen cyanide (C#N) → CC(=O)NCNCC(O)C#N                                       addition of hydrogen cyanide to the carbonyl group     -0.702
CC(=O)NCNCC=O + hydrogen ([H][H]) → CC(=O)NCNCCO                                                 hydrogenation of the C=O bond                          -0.728
CC(=O)NCNCCN + water (O) → acetic acid (CC(=O)O) + NCCNCN                                        hydrolysis of the C(=O)-N bond                         0.284
CC(=O)NCNCCN + chlorine (ClCl) → CC(=O)NC(Cl)NCCN + hydrogen chloride (Cl)                       chlorination of a saturated carbon                     -1.482
CC(=O)NCNCCN + methane (C) → CCNCNC(C)=O + methylamine (CN)                                      exchange of groups with methane                        0.282
CC(=O)NCNCCN + chlorine (ClCl) → CC(=O)NCNC(Cl)CN + hydrogen chloride (Cl)                       chlorination of a saturated carbon                     -1.511
CC(=O)NCNCCO + methane (C) → ethanol (CCO) + CNCNC(C)=O                                          exchange of groups with methane                        0.282
CC(=O)NCNCCO + chlorine (ClCl) → CC(=O)NC(Cl)NCCO + hydrogen chloride (Cl)                       chlorination of a saturated carbon                     -1.384
CC(=O)NCNCCO + water (O) → acetic acid (CC(=O)O) + NCNCCO                                        hydrolysis of the C(=O)-N bond                         0.221
CC(=O)NCNCCO → CC(=O)NCNCC=O + hydrogen ([H][H])                                                 loss of hydrogen from the alcohol                      0.728
CC(=O)NCNCCl + water (O) → acetic acid (CC(=O)O) + NCNCCl                                        hydrolysis of the C(=O)-N bond                         0.279
CC(=O)NCNCCl + methane (C) → ethane (CC) + O=CNCNCCl                                             exchange of groups with methane                        0.415
CC(=O)NCNCCl + water (O) → CC(=O)NCNCO + hydrogen chloride (Cl)                                  exchange of chlorine for hydroxyl                      0.168
CC(=O)NCNCCl + chlorine (ClCl) → CC(=O)NC(Cl)NCCl + hydrogen chloride (Cl)                       chlorination of a saturated carbon                     -1.226
CC(=O)NCNCO + chlorine (ClCl) → CC(=O)NCNC(O)Cl + hydrogen chloride (Cl)                         chlorination of a saturated carbon                     -1.349
CC(=O)NCNCO → CC(=O)NCNC=O + hydrogen ([H][H])                                                   loss of hydrogen from the alcohol                      0.116
CC(=O)NCNCO + methane (C) → ethane (CC) + O=CNCNCO                                               exchange of groups with methane                        0.404
CC(=O)NCNCO + water (O) → acetic acid (CC(=O)O) + NCNCO                                          hydrolysis of the C(=O)-N bond                         0.366
CC(=O)NCNCOC(C)=O + chlorine (ClCl) → CC(=O)NC(Cl)NCOC(C)=O + hydrogen chloride (Cl)             chlorination of a saturated carbon                     -1.332
CC(=O)NCNCOC(C)=O + methane (C) → ethane (CC) + CC(=O)NCNCOC=O                                   exchange of groups with methane                        0.454
CC(=O)NCNCOC(C)=O + chlorine (ClCl) → CC(=O)NCNC(Cl)OC(C)=O + hydrogen chloride (Cl)             chlorination of a saturated carbon                     -1.343
CC(=O)NCNCOC(C)=O + water (O) → acetic acid (CC(=O)O) + CC(=O)OCNCN                              hydrolysis of the C(=O)-N bond                         0.232
CC(=O)NCNC[N+](=O)[O-] + methane (C) → ethane (CC) + O=CNCNC[N+](=O)[O-]                         exchange of groups with methane                        0.435
CC(=O)NCNC[N+](=O)[O-] + chlorine (ClCl) → CC(=O)NC(Cl)NC[N+](=O)[O-] + hydrogen chloride (Cl)   chlorination of a saturated carbon                     -1.222
CC(=O)NCNC[N+](=O)[O-] + 3 hydrogen ([H][H]) → CC(=O)NCNCN + 2 water (O)                         reduction of the nitro group with hydrogen             -4.395
CC(=O)NCNC[N+](=O)[O-] + water (O) → acetic acid (CC(=O)O) + NCNC[N+](=O)[O-]                    hydrolysis of the C(=O)-N bond                         0.273
CC(=O)NCNCc1ccccc1 + chlorine (ClCl) → CC(=O)NCNCc1ccccc1Cl + hydrogen chloride (Cl)             chlorination of the aromatic ring                      -1.286
CC(=O)NCNCc1ccccc1 + nitric acid (O[N+](=O)[O-]) → CC(=O)NCNCc1cccc([N+](=O)[O-])c1 + water (O)  nitration of the aromatic ring with nitric acid        -1.345
CC(=O)NCNCc1ccccc1 + chlorine (ClCl) → CC(=O)NCNCc1ccc(Cl)cc1 + hydrogen chloride (Cl)           chlorination of the aromatic ring                      -1.258
CC(=O)NCNCc1ccccc1 + water (O) → acetic acid (CC(=O)O) + NCNCc1ccccc1                            hydrolysis of the C(=O)-N bond                         0.329